# Computed conformers (isolated molecules, atoms numbered as in the SMILES, hydrogens last, from a machine-learned potential, ±0.4 kJ/mol)

## ON[C@H]1CCSCC[C@H]2CCCCS[C@H]21

conformer	shape	relative energy (kJ/mol)
1	H16-O1-N2-C3 -80°; O1-N2-C3-C4 -36°	0.0
2	H16-O1-N2-C3 71°; O1-N2-C3-C4 179°	5.5
3	H16-O1-N2-C3 122°; O1-N2-C3-C4 -63°	8.9
4	H16-O1-N2-C3 -123°; O1-N2-C3-C4 173°	15.9

## ON[C@H]1CCSCC[C@@H]2CCCCS[C@H]21

conformer	shape	relative energy (kJ/mol)
1	H16-O1-N2-C3 -123°; O1-N2-C3-C4 174°	0.0
2	H16-O1-N2-C3 -126°; O1-N2-C3-C4 178°	5.5
3	H16-O1-N2-C3 -127°; O1-N2-C3-C4 -180°	9.2
4	H16-O1-N2-C3 -128°; O1-N2-C3-C4 73°	16.2
5	H16-O1-N2-C3 -131°; O1-N2-C3-C4 79°	17.0

## O=C(O[C@H]1CC[C@H]2CCC[C@@H]2C1)c1cccc2nnccc12

conformer	shape	relative energy (kJ/mol)
1	O1-C2-O3-C4 -1°; C2-O3-C4-C5 158°; O1-C2-C13-C14 -169°; O3 on C4 axial; C8 on C7 equatorial; C10 on C11 equatorial	0.0
2	O1-C2-O3-C4 0°; C2-O3-C4-C5 156°; O1-C2-C13-C14 -166°; O3 on C4 axial; C8 on C7 equatorial; C10 on C11 equatorial	0.1
3	O1-C2-O3-C4 4°; C2-O3-C4-C5 81°; O1-C2-C13-C14 -161°; O3 on C4 axial; C8 on C7 equatorial; C10 on C11 equatorial	0.1
4	O1-C2-O3-C4 -1°; C2-O3-C4-C5 82°; O1-C2-C13-C14 168°; O3 on C4 axial; C8 on C7 equatorial; C10 on C11 equatorial	0.2
5	O1-C2-O3-C4 1°; C2-O3-C4-C5 81°; O1-C2-C13-C14 -20°; O3 on C4 axial; C8 on C7 equatorial; C10 on C11 equatorial	3.7

## O=C(O[C@H]1CC[C@@H]2CCC[C@H]2C1)c1cccc2nnccc12

conformer	shape	relative energy (kJ/mol)
1	O1-C2-O3-C4 -2°; C2-O3-C4-C5 156°; O1-C2-C13-C14 179°; O3 on C4 equatorial; C8 on C7 equatorial; C10 on C11 equatorial	0.0
2	O1-C2-O3-C4 2°; C2-O3-C4-C5 156°; O1-C2-C13-C14 -165°; O3 on C4 equatorial; C8 on C7 equatorial; C10 on C11 equatorial	0.2
3	O1-C2-O3-C4 3°; C2-O3-C4-C5 83°; O1-C2-C13-C14 -161°; O3 on C4 equatorial; C8 on C7 equatorial; C10 on C11 equatorial	0.3
4	O1-C2-O3-C4 0°; C2-O3-C4-C5 156°; O1-C2-C13-C14 16°; O3 on C4 equatorial; C8 on C7 equatorial; C10 on C11 equatorial	4.4
5	O1-C2-O3-C4 -2°; C2-O3-C4-C5 157°; O1-C2-C13-C14 -18°; O3 on C4 equatorial; C8 on C7 equatorial; C10 on C11 equatorial	4.8

## O=C(O[C@H]1CC[C@@H]2CCC[C@@H]2C1)c1cccc2nnccc12

conformer	shape	relative energy (kJ/mol)
1	O1-C2-O3-C4 1°; C2-O3-C4-C5 155°; O1-C2-C13-C14 -171°; O3 on C4 equatorial; C8 on C7 equatorial; C10 on C11 axial	0.0
2	O1-C2-O3-C4 2°; C2-O3-C4-C5 83°; O1-C2-C13-C14 -167°; O3 on C4 equatorial; C8 on C7 equatorial; C10 on C11 axial	0.0
3	O1-C2-O3-C4 -4°; C2-O3-C4-C5 160°; O1-C2-C13-C14 165°; O3 on C4 axial; C8 on C7 axial; C10 on C11 equatorial	0.3
4	O1-C2-O3-C4 4°; C2-O3-C4-C5 80°; O1-C2-C13-C14 -164°; O3 on C4 axial; C8 on C7 axial; C10 on C11 equatorial	0.3
5	O1-C2-O3-C4 0°; C2-O3-C4-C5 160°; O1-C2-C13-C14 -163°; O3 on C4 axial; C8 on C7 axial; C10 on C11 equatorial	0.7

## CSCOC(=O)OCNC(C)=O

conformer	shape	relative energy (kJ/mol)
1	C1-S2-C3-O4 -69°; S2-C3-O4-C5 180°; C3-O4-C5-O6 2°; O4-C5-O7-C8 -179°; C5-O7-C8-N9 -68°	0.0
2	C1-S2-C3-O4 -69°; S2-C3-O4-C5 -83°; C3-O4-C5-O6 -7°; O4-C5-O7-C8 180°; C5-O7-C8-N9 -180°	6.9
3	C1-S2-C3-O4 -70°; S2-C3-O4-C5 -81°; C3-O4-C5-O6 -7°; O4-C5-O7-C8 -179°; C5-O7-C8-N9 178°	6.9
4	C1-S2-C3-O4 -70°; S2-C3-O4-C5 -176°; C3-O4-C5-O6 0°; O4-C5-O7-C8 -177°; C5-O7-C8-N9 71°	7.4
5	C1-S2-C3-O4 -70°; S2-C3-O4-C5 -83°; C3-O4-C5-O6 -8°; O4-C5-O7-C8 179°; C5-O7-C8-N9 176°	10.0